# Calculated isomers of C11H11FO3 (gas phase, 298.15 K, ±0.2 kcal/mol)

| isomer | ΔH relative to the lowest isomer listed (kcal/mol) |
| --- | --- |
| O=C(/C=C/[C@@H](O)Oc1ccccc1)CF | 0.0 |
| O=C(/C=C\[C@@H](O)Oc1ccccc1)CF | 1.1 |